**Reaction enthalpies from bond strengths, calculated (gas phase, 298.15 K, bond dissociation enthalpies in kJ/mol, ±2 kJ/mol)**

CC(CCl)C1CC1 + ammonia (N) -> NC(CCl)C1CC1 + methane (C): ΔH 17.3 kJ/mol
  broken: C-C in CC(CCl)C1CC1 358.8, N-H in ammonia (N) 448.6
  formed: C-N in NC(CCl)C1CC1 352.1, C-H in methane (C) 438.0

FC(F)C1C=CCC=C1 + chlorine (ClCl) -> FC(F)(Cl)C1C=CCC=C1 + hydrogen chloride (Cl): ΔH -126.1 kJ/mol
  broken: C-H in FC(F)C1C=CCC=C1 428.5, Cl-Cl in chlorine (ClCl) 242.0
  formed: C-Cl in FC(F)(Cl)C1C=CCC=C1 365.5, H-Cl in hydrogen chloride (Cl) 431.1